# Computed conformers of c1cc(CN[C@@H]2CC[C@@H]3SC[C@@H]4CCCC[C@H]4[C@@H]3C2)cnn1 (isolated molecules, atoms numbered as in the SMILES, hydrogens last, from a machine-learned potential, ±0.4 kJ/mol)

conformer: shape | ΔE (kJ/mol)
1: C2-C3-C4-N5 37°; C3-C4-N5-C6 73°; C4-N5-C6-C7 -167° | 0.0
2: C2-C3-C4-N5 -45°; C3-C4-N5-C6 -180°; C4-N5-C6-C7 -68° | 0.6
3: C2-C3-C4-N5 109°; C3-C4-N5-C6 -58°; C4-N5-C6-C7 -65° | 1.4
4: C2-C3-C4-N5 126°; C3-C4-N5-C6 -178°; C4-N5-C6-C7 -68° | 1.8
5: C2-C3-C4-N5 140°; C3-C4-N5-C6 175°; C4-N5-C6-C7 -170° | 3.9